Proton affinities, calculated (gas phase, 298.15 K, from a machine-learned potential, ±2 kJ/mol)

**CC(=O)c1sncc1C**

ion formed: atom, proton affinity (kJ/mol)
CC(=O)c1s[nH+]cc1C: N, 881

**CC(=O)c1snnc1Cl**

CC(=O)c1sn[nH+]c1Cl: N, 841
CC(=O)c1s[nH+]nc1Cl: N, 820
CC(=[OH+])c1snnc1Cl: O, 795

**CC(=O)n1c(C(C)O)nc(N)c1S**

CC(=O)n1c(C(C)O)[nH+]c(N)c1S: N, 952
CC(=[OH+])n1c(C(C)O)nc(N)c1S: O, 890
CC(=O)n1c(C(C)O)nc([NH3+])c1S: N, 880

**CC(=O)n1cc(CO)c([N+](=O)[O-])n1**

CC(=O)n1cc(CO)c([N+](=O)[O-])[nH+]1: N, 842
CC(=[OH+])n1cc(CO)c([N+](=O)[O-])n1: O, 804